# Calculated conformers (isolated molecules, atoms numbered as in the SMILES, hydrogens last, from a machine-learned potential, ±0.004 eV)

## CN[C@H]1CO[C@H]2OC[C@H](Oc3ncns3)[C@@]21Cl

conformer	shape	energy above the lowest (eV)
1	C1-N2-C3-C4 179°; C8-C9-O10-C11 76°; C9-O10-C11-N12 -1°	0.000
2	C1-N2-C3-C4 177°; C8-C9-O10-C11 148°; C9-O10-C11-N12 -12°	0.022
3	C1-N2-C3-C4 73°; C8-C9-O10-C11 169°; C9-O10-C11-N12 3°	0.090
4	C1-N2-C3-C4 63°; C8-C9-O10-C11 77°; C9-O10-C11-N12 -2°	0.099

## CN[C@H]1CO[C@@H]2OC[C@H](Oc3ncns3)[C@]21Cl

conformer	shape	energy above the lowest (eV)
1	C1-N2-C3-C4 72°; C8-C9-O10-C11 173°; C9-O10-C11-N12 -3°; hydrogen bond N2-H···N12 2.24 Å	0.000
2	C1-N2-C3-C4 171°; C8-C9-O10-C11 73°; C9-O10-C11-N12 -2°	0.164
3	C1-N2-C3-C4 73°; C8-C9-O10-C11 70°; C9-O10-C11-N12 -2°	0.169

## CN[C@H]1COC[C@](/C=C\B(O)O)(NO)[C@@H]1O

conformer	shape	energy above the lowest (eV)
1	C1-N2-C3-C4 74°; C6-C7-C8-C9 -66°; C8-C9-B10-O11 158°; C9-B10-O11-H28 179°; C9-B10-O12-H29 -3°; N2 on C3 equatorial; C8 on C7 equatorial; N13 on C7 axial; O16 on C15 equatorial	0.000
2	C1-N2-C3-C4 74°; C6-C7-C8-C9 -162°; C8-C9-B10-O11 -166°; C9-B10-O11-H28 -180°; C9-B10-O12-H29 -4°; N2 on C3 equatorial; C8 on C7 equatorial; N13 on C7 axial; O16 on C15 equatorial; hydrogen bond O16-H···N2 2.29 Å	0.245
3	C1-N2-C3-C4 71°; C6-C7-C8-C9 -67°; C8-C9-B10-O11 -19°; C9-B10-O11-H28 -4°; C9-B10-O12-H29 179°; hydrogen bond O14-H···O16 1.98 Å	0.348
4	C1-N2-C3-C4 71°; C6-C7-C8-C9 -61°; C8-C9-B10-O11 -178°; C9-B10-O11-H28 1°; C9-B10-O12-H29 -179°; hydrogen bond N13-H···O12 2.10 Å; hydrogen bond O14-H···O16 2.01 Å; hydrogen bond O16-H···N2 2.24 Å	0.409
5	C1-N2-C3-C4 163°; C6-C7-C8-C9 71°; C8-C9-B10-O11 -22°; C9-B10-O11-H28 180°; C9-B10-O12-H29 -3°; N2 on C3 equatorial; C8 on C7 equatorial; N13 on C7 axial; O16 on C15 equatorial	0.447

## CN[C@H]1COC[C@@](/C=C/B(O)O)(NO)[C@H]1O

conformer	shape	energy above the lowest (eV)
1	C1-N2-C3-C4 161°; C6-C7-C8-C9 -9°; C8-C9-B10-O11 -178°; C9-B10-O11-H28 0°; C9-B10-O12-H29 -179°; N2 on C3 equatorial; C8 on C7 axial; N13 on C7 equatorial; O16 on C15 axial; hydrogen bond O16-H···N2 2.11 Å	0.000
2	C1-N2-C3-C4 168°; C6-C7-C8-C9 -1°; C8-C9-B10-O11 1°; C9-B10-O11-H28 180°; C9-B10-O12-H29 180°; N2 on C3 equatorial; C8 on C7 axial; N13 on C7 equatorial; O16 on C15 axial	0.177
3	C1-N2-C3-C4 -43°; C6-C7-C8-C9 144°; C8-C9-B10-O11 18°; C9-B10-O11-H28 5°; C9-B10-O12-H29 1°; N2 on C3 equatorial; C8 on C7 axial; N13 on C7 equatorial; O16 on C15 axial	0.333
4	C1-N2-C3-C4 58°; C6-C7-C8-C9 -103°; C8-C9-B10-O11 -180°; C9-B10-O11-H28 180°; C9-B10-O12-H29 180°; hydrogen bond O16-H···O14 2.05 Å	0.349
5	C1-N2-C3-C4 157°; C6-C7-C8-C9 -90°; C8-C9-B10-O11 177°; C9-B10-O11-H28 -180°; C9-B10-O12-H29 179°; hydrogen bond O14-H···O16 1.98 Å; hydrogen bond O16-H···N2 2.16 Å	0.373

## CN[C@H]1COC[C@@](/C=C/B(O)O)(NO)[C@@H]1O

conformer	shape	energy above the lowest (eV)
1	C1-N2-C3-C4 167°; C6-C7-C8-C9 86°; C8-C9-B10-O11 178°; C9-B10-O11-H28 0°; C9-B10-O12-H29 180°; N2 on C3 axial; C8 on C7 equatorial; N13 on C7 axial; O16 on C15 axial; hydrogen bond N13-H···N2 2.17 Å	0.000
2	C1-N2-C3-C4 161°; C6-C7-C8-C9 -31°; C8-C9-B10-O11 -9°; C9-B10-O11-H28 -3°; C9-B10-O12-H29 0°; N2 on C3 axial; C8 on C7 equatorial; N13 on C7 axial; O16 on C15 axial; hydrogen bond N13-H···N2 2.16 Å	0.008
3	C1-N2-C3-C4 163°; C6-C7-C8-C9 -27°; C8-C9-B10-O11 -171°; C9-B10-O11-H28 1°; C9-B10-O12-H29 -178°; N2 on C3 axial; C8 on C7 equatorial; N13 on C7 axial; O16 on C15 axial; hydrogen bond N13-H···N2 2.10 Å	0.031
4	C1-N2-C3-C4 163°; C6-C7-C8-C9 145°; C8-C9-B10-O11 1°; C9-B10-O11-H28 180°; C9-B10-O12-H29 180°; N2 on C3 axial; C8 on C7 equatorial; N13 on C7 axial; O16 on C15 axial; hydrogen bond N13-H···N2 2.14 Å	0.110
5	C1-N2-C3-C4 78°; C6-C7-C8-C9 136°; C8-C9-B10-O11 -178°; C9-B10-O11-H28 0°; C9-B10-O12-H29 -179°	0.161

## CN[C@H]1COCC[C@@H]1P(C)C

conformer	shape	energy above the lowest (eV)
1	C1-N2-C3-C4 80°; C7-C8-P9-C10 55°; N2 on C3 equatorial; P9 on C8 equatorial	0.000
2	C1-N2-C3-C4 76°; C7-C8-P9-C10 168°; N2 on C3 axial; P9 on C8 axial	0.056
3	C1-N2-C3-C4 -178°; C7-C8-P9-C10 167°; N2 on C3 axial; P9 on C8 axial	0.056
4	C1-N2-C3-C4 69°; C7-C8-P9-C10 141°; N2 on C3 equatorial; P9 on C8 equatorial	0.067
5	C1-N2-C3-C4 149°; C7-C8-P9-C10 166°; N2 on C3 axial; P9 on C8 axial	0.104